## Enthalpies of isomers, computed (gas phase, 298.15 K)

### C7H11F3N2O (±1 kJ/mol)

isomer	enthalpy above the lowest of these (kJ/mol)
N[C@]12CC[C@H]1C[C@@H](OC(F)(F)F)N2	0.0
N[C@]12CC[C@H]1C[C@H](OC(F)(F)F)N2	3.2
N[C@]12CC[C@@H]1C[C@H](OC(F)(F)F)N2	121.8
N[C@]12CC[C@@H]1C[C@@H](OC(F)(F)F)N2	122.9

### C9H12O2 (±0.9 kJ/mol)

isomer	enthalpy above the lowest of these (kJ/mol)
CO/C=C/C=C/C=C/C(C)=O	0.0
CO/C=C/C=C\C=C\C(C)=O	5.0
CO/C=C/C=C/C=C\C(C)=O	6.6
CO/C=C/C=C\C=C/C(C)=O	15.6

### C14H12N2 (±1.1 kJ/mol)

isomer	enthalpy above the lowest of these (kJ/mol)
N#CC/C(=C\c1ccc(C#N)cc1)C1CC1	0.0
N#CC/C(=C/c1ccc(C#N)cc1)C1CC1	2.4

### C2HBrN2O (±1.2 kJ/mol)

isomer	enthalpy above the lowest of these (kJ/mol)
Brc1ncno1	0.0
Brc1conn1	63.1

### C8H11ClO3 (±2 kJ/mol)

isomer	enthalpy above the lowest of these (kJ/mol)
CC(=O)O[C@H]1C[C@H](Cl)CCC1=O	0.0
CC(=O)O[C@H]1CCC(=O)[C@H](Cl)C1	5.5
COC(=O)[C@H]1C[C@H](Cl)CCC1=O	16.1
COC(=O)[C@H]1CCC(=O)[C@H](Cl)C1	23.9
OC(O)CC#C[C@H]1COC[C@H]1Cl	248.4

### C10H14S (±0.9 kJ/mol)

isomer	enthalpy above the lowest of these (kJ/mol)
S[C@@H]1C=C[C@@H](C2CCC2)C=C1	0.0
S[C@@H]1C=C[C@H](C2CCC2)C=C1	0.1